Computed forces (kJ/mol/nm, ±9) and positions (nm), distorted molecules. Atoms in the order of the SMILES, hydrogens last

**C=C[C@@H](S/C=C/CN)c1ccccc1**

Energy above the relaxed shape: 194.1 kJ/mol

atom Fx Fy Fz x y z
C1 2510 -2527 2709 -0.1929 0.1944 -0.0595
C2 -2800 3089 -2754 -0.0983 0.1512 0.0371
C3 1065 -1147 -41 -0.0519 0.0152 0.0458
S4 92 400 -251 0.1250 0.0057 -0.0020
C5 2289 -3099 265 0.1138 0.0607 -0.1693
C6 271 1056 -1857 0.1909 -0.0067 -0.2597
C7 928 -1444 650 0.1923 0.0470 -0.4099
N8 -6173 4052 1169 0.1592 -0.0604 -0.5087
C9 -4675 -5290 -2034 -0.0533 -0.0314 0.1876
C10 3075 3834 -526 -0.1441 -0.1527 0.2177
C11 954 432 -584 -0.1546 -0.1985 0.3446
C12 109 1210 2853 -0.0791 -0.1375 0.4431
C13 -153 -2143 1784 -0.0062 -0.0181 0.4175
C14 2200 3679 1701 0.0089 0.0240 0.2876
H15 -254 1108 -97 -0.2314 0.2918 -0.0606
H16 -55 135 -213 -0.2375 0.1175 -0.1210
H17 -171 -435 -175 -0.0537 0.2268 0.1030
H18 -153 369 573 -0.1018 -0.0539 -0.0244
H19 -754 1128 -490 0.0513 0.1414 -0.1904
H20 -1482 1594 255 0.2616 -0.0971 -0.2438
H21 -222 -549 -53 0.1284 0.1356 -0.4201
H22 14 -41 531 0.2914 0.0815 -0.4423
H23 2049 705 -996 0.0623 -0.0975 -0.4762
H24 3392 -3722 434 0.2135 -0.1349 -0.5064
H25 -988 -834 -1258 -0.1877 -0.1961 0.1345
H26 -872 -1145 526 -0.2092 -0.2856 0.3616
H27 493 764 -1826 -0.0925 -0.1763 0.5512
H28 -410 -299 -418 0.0486 0.0319 0.4986
H29 -283 -881 122 0.0669 0.1178 0.2701

Bond to hydrogen, length, relaxed length, force on H away from its neighbour:
C1–H15 0.1047 0.1080 1125
C1–H16 0.1081 0.1082 48
C2–H17 0.1098 0.1084 -474
C3–H18 0.1104 0.1090 -526
C5–H19 0.1042 0.1085 1425
C6–H20 0.1159 0.1086 -2113
C7–H21 0.1097 0.1090 -309
C7–H22 0.1098 0.1091 -157
N8–H23 0.1087 0.1011 -2364
N8–H24 0.0922 0.1011 5015
C10–H25 0.1035 0.1082 1778
C11–H26 0.1042 0.1081 1500
C12–H27 0.1156 0.1080 -2021
C13–H28 0.1099 0.1080 -649
C14–H29 0.1117 0.1082 -906

**N#CC(=O)C(=O)c1ccc(N)cc1**

Energy above the relaxed shape: 171.3 kJ/mol

atom Fx Fy Fz x y z
N1 8321 -4130 4954 0.5007 -0.1750 0.0870
C2 -9486 4786 -5624 0.4154 -0.1330 0.0354
C3 345 -2321 -5888 0.2937 -0.0779 -0.0339
O4 860 1377 6455 0.2779 -0.1033 -0.1646
C5 540 183 -444 0.2005 0.0035 0.0519
O6 491 326 851 0.2551 0.0611 0.1428
C7 -520 318 352 0.0615 0.0172 0.0212
C8 -381 -3994 -2322 -0.0038 -0.0505 -0.0774
C9 216 -418 -1113 -0.1432 -0.0514 -0.0902
C10 -1290 -910 -2818 -0.2181 0.0372 -0.0134
N11 2703 2778 2699 -0.3531 0.0594 -0.0445
C12 -3153 1805 2574 -0.1481 0.1165 0.0724
C13 3064 1369 1078 -0.0199 0.0994 0.0997
H14 -542 2021 1313 0.0462 -0.1336 -0.1434
H15 457 838 1089 -0.1894 -0.1160 -0.1705
H16 -1631 -2501 -1363 -0.4029 -0.0090 -0.0862
H17 -482 -110 -301 -0.3977 0.1065 0.0327
H18 545 -590 -973 -0.2054 0.1856 0.1408
H19 -57 -826 -517 0.0237 0.1670 0.1762

Bond to hydrogen, length, relaxed length, force on H away from its neighbour:
C8–H14 0.1173 0.1079 -2401
C9–H15 0.1129 0.1081 -1441
N11–H16 0.0943 0.1004 3277
N11–H17 0.1008 0.1004 -69
C12–H18 0.1129 0.1081 -1228
C13–H19 0.1110 0.1081 -882

**N#CC[C@@H](C#N)CS**

Energy above the relaxed shape: 303.2 kJ/mol

atom Fx Fy Fz x y z
N1 2744 -2886 276 0.2900 -0.1154 0.0251
C2 -3017 2488 54 0.2166 -0.0312 0.0120
C3 3301 -2076 -7635 0.1077 0.0682 0.0110
C4 -4365 -2174 4512 -0.0138 0.0158 0.0547
C5 6575 -7914 776 -0.1177 0.1232 0.0516
N6 -6001 7514 -628 -0.1829 0.2099 0.0444
C7 13259 1897 -5178 -0.0799 -0.1173 -0.0101
S8 382 -788 -1009 -0.1102 -0.0977 -0.1810
H9 -348 -621 2830 0.1056 0.0976 -0.1107
H10 976 3862 2310 0.1494 0.1484 0.0502
H11 -705 760 -2680 0.0035 -0.0152 0.1736
H12 -9695 -2444 6787 -0.1496 -0.1302 0.0429
H13 -2206 1593 -342 0.0069 -0.1999 0.0037
H14 -900 790 -71 -0.2066 -0.0127 -0.1628

Bond to hydrogen, length, relaxed length, force on H away from its neighbour:
C3–H9 0.1252 0.1088 -2890
C3–H10 0.0985 0.1088 4476
C4–H11 0.1241 0.1091 -2856
C7–H12 0.0885 0.1087 12055
C7–H13 0.1206 0.1089 -2718
S8–H14 0.1298 0.1340 1176

**C=CN1C[C@@H]1[S@@](C)=O**

Energy above the relaxed shape: 15.2 kJ/mol

atom Fx Fy Fz x y z
C1 -1939 405 -804 0.0784 0.1173 -0.2250
C2 781 -283 480 -0.0175 0.1149 -0.1331
N3 25 934 -963 0.0137 0.0726 0.0013
C4 479 -369 262 -0.0738 0.1355 0.1029
C5 -1272 -1004 65 -0.0914 -0.0034 0.0596
S6 6 259 1010 -0.0412 -0.1344 0.1730
C7 665 -174 719 0.0613 -0.2210 0.0556
O8 -452 -437 -840 0.0486 -0.0719 0.2760
H9 1676 -467 497 0.1756 0.0896 -0.2037
H10 43 101 138 0.0537 0.1429 -0.3274
H11 -168 30 -74 -0.1200 0.1431 -0.1533
H12 -44 74 101 -0.0227 0.1517 0.1964
H13 -243 329 -177 -0.1461 0.2072 0.0705
H14 740 293 387 -0.1809 -0.0326 -0.0002
H15 559 214 -82 0.1317 -0.1479 0.0204
H16 -285 456 -337 0.1108 -0.3039 0.1095
H17 -573 -361 -382 0.0046 -0.2556 -0.0279

Bond to hydrogen, length, relaxed length, force on H away from its neighbour:
C1–H9 0.1033 0.1080 1805
C1–H10 0.1084 0.1079 -116
C2–H11 0.1082 0.1089 181
C4–H12 0.1078 0.1080 78
C4–H13 0.1069 0.1083 439
C5–H14 0.1115 0.1085 -878
C7–H15 0.1074 0.1087 539
C7–H16 0.1106 0.1087 -634
C7–H17 0.1067 0.1090 721

**C#CC[C@@H]1C[C@@H]1C=O**

Energy above the relaxed shape: 711.4 kJ/mol

atom Fx Fy Fz x y z
C1 -7800 -26494 11451 0.0386 -0.2140 0.2057
C2 6509 26179 -11972 0.0698 -0.1259 0.1608
C3 8597 -10591 -475 0.0807 0.0179 0.1007
C4 -168 -630 -9632 0.0860 0.0132 -0.0381
C5 1681 -10187 -2572 0.0468 0.1420 -0.1275
C6 1572 11905 16323 -0.0400 0.0019 -0.1378
C7 -917 -2823 -2831 -0.1743 0.0304 -0.0431
O8 1082 758 381 -0.2016 0.1145 0.0369
H9 239 2410 17 0.0185 -0.3238 0.2276
H10 172 517 113 0.1829 0.0414 0.1306
H11 -7379 7662 4804 0.0289 0.0807 0.1367
H12 -540 1387 2210 0.1577 -0.0546 -0.1022
H13 -3003 5855 4040 0.0172 0.2092 -0.0699
H14 1054 714 -992 0.1014 0.1536 -0.2150
H15 -2733 -7576 -11039 -0.0646 -0.0449 -0.2067
H16 1635 916 172 -0.2628 -0.0473 -0.0657

Bond to hydrogen, length, relaxed length, force on H away from its neighbour:
C1–H9 0.1138 0.1062 -2365
C3–H10 0.1090 0.1091 304
C3–H11 0.0890 0.1090 11643
C4–H12 0.1177 0.1082 -2332
C5–H13 0.0933 0.1081 7662
C5–H14 0.1038 0.1078 1471
C6–H15 0.0868 0.1080 13614
C7–H16 0.1199 0.1103 -1833

**O=[N+]([O-])CC=C=C[SiH3]**

Energy above the relaxed shape: 333.3 kJ/mol

atom Fx Fy Fz x y z
O1 1958 -2626 -678 0.3055 -0.0834 0.0957
N2 197 489 4795 0.2310 0.0061 0.1163
O3 -164 213 -2788 0.1985 0.0379 0.2360
C4 -7022 2616 -523 0.1895 0.0715 0.0012
C5 -8275 6935 3977 0.1061 -0.0103 -0.0945
C6 11350 -1077 -131 -0.0407 0.0062 -0.0936
C7 -5895 2192 -2552 -0.1623 0.0123 -0.1095
Si8 -4924 1118 -991 -0.2554 -0.0745 0.0247
H9 521 -1149 466 0.1205 0.1581 0.0273
H10 4057 1292 -1636 0.2521 0.1277 -0.0512
H11 3034 -7003 -3270 0.1433 -0.0893 -0.1256
H12 1027 -2001 2472 -0.2100 0.0836 -0.2001
H13 1563 -985 -341 -0.3552 0.0325 0.0936
H14 753 -470 584 -0.1774 -0.1542 0.1116
H15 1819 455 616 -0.3822 -0.1537 -0.0416

Bond to hydrogen, length, relaxed length, force on H away from its neighbour:
C4–H9 0.1138 0.1083 -1084
C4–H10 0.0991 0.1087 4160
C5–H11 0.0927 0.1082 8283
C7–H12 0.1248 0.1086 -3331
Si8–H13 0.1617 0.1475 -1761
Si8–H14 0.1414 0.1472 1039
Si8–H15 0.1635 0.1474 -1880